Electron affinities of radicals (computed, gas phase, 298.15 K, ±0.6 kcal/mol)

radical	anion	electron affinity (kcal/mol)
CC(=O)N[C](N)C(=O)NCc1ccccc1	CC(=O)N[C-](N)C(=O)NCc1ccccc1	31.1
CC(=O)NCNC(=O)[C](N)C(C)C	CC(=O)NCNC(=O)[C-](N)C(C)C	32.8
CC(=O)NC([NH])C(=O)NCc1ccccc1	CC(=O)NC([NH-])C(=O)NCc1ccccc1	44.7
[CH2]C(=O)NCNC(=O)C(N)C=O	[CH2-]C(=O)NCNC(=O)C(N)C=O	45.8
[CH2]C(=O)NCNC(=O)C(N)C(C)C	[CH2-]C(=O)NCNC(=O)C(N)C(C)C	46.6
[CH2]C(=O)NC(N)C(=O)NCc1ccccc1	[CH2-]C(=O)NC(N)C(=O)NCc1ccccc1	47.7
CC(=O)NCNC(=O)[C](N)C(C)=O	CC(=O)NCNC(=O)[C-](N)C(C)=O	49.3
CC(=O)NCNC(=O)[C](N)C=O	CC(=O)NCNC(=O)[C-](N)C=O	49.5
[CH2]C(=O)NCNC(=O)C(N)C(F)(F)F	[CH2-]C(=O)NCNC(=O)C(N)C(F)(F)F	49.9
[CH2]C(=O)NCNC(=O)C(N)C#N	[CH2-]C(=O)NCNC(=O)C(N)C#N	54.1
CC(=O)NCNC(=O)[C](N)C#N	CC(=O)NCNC(=O)[C-](N)C#N	54.5
CC(=O)NCNC(=O)C([NH])C#N	CC(=O)NCNC(=O)C([NH-])C#N	57.7
[CH2]C(=O)C(N)C(=O)NCNC(C)=O	[CH2-]C(=O)C(N)C(=O)NCNC(C)=O	59.6
CC(=O)[N]CNC(=O)C(N)C(C)=O	CC(=O)[N-]CNC(=O)C(N)C(C)=O	73.4
CC(=O)[N]CNC(=O)C(N)C(C)C	CC(=O)[N-]CNC(=O)C(N)C(C)C	74.9
CC(=O)NC(N)C(=O)[N]Cc1ccccc1	CC(=O)NC(N)C(=O)[N-]Cc1ccccc1	75.8
CC(=O)[N]CNC(=O)C(N)C=O	CC(=O)[N-]CNC(=O)C(N)C=O	76.6
CC(=O)[N]CNC(=O)C(N)C(F)(F)F	CC(=O)[N-]CNC(=O)C(N)C(F)(F)F	76.8
CC(=O)NC[N]C(=O)C(N)C(C)C	CC(=O)NC[N-]C(=O)C(N)C(C)C	77.2
CC(=O)[N]C(N)C(=O)NCc1ccccc1	CC(=O)[N-]C(N)C(=O)NCc1ccccc1	79.1
CC(=O)[N]CNC(=O)C(N)C#N	CC(=O)[N-]CNC(=O)C(N)C#N	79.6
CC(=O)NC[N]C(=O)C(N)C(C)=O	CC(=O)NC[N-]C(=O)C(N)C(C)=O	84.1
CC(=O)NC[N]C(=O)C(N)C(F)(F)F	CC(=O)NC[N-]C(=O)C(N)C(F)(F)F	86.8
CC(=O)NC[N]C(=O)C(N)C=O	CC(=O)NC[N-]C(=O)C(N)C=O	87.4
CC(=O)NC[N]C(=O)C(N)C#N	CC(=O)NC[N-]C(=O)C(N)C#N	90.4